Reaction enthalpies from bond strengths (calculated, isolated molecules, 298.15 K, bond dissociation enthalpies in kJ/mol, from a machine-learned potential, ±3 kJ/mol):

COC(=O)C(CBr)CCC(C)(C)C + BrBr -> COC(=O)C(Br)CBr + CC(C)(C)CCBr; broken C-C in COC(=O)C(CBr)CCC(C)(C)C 344, Br-Br in BrBr 192; formed C-Br in COC(=O)C(Br)CBr 256, C-Br in CC(C)(C)CCBr 295; ΔH 536 - 551 = -15 kJ/mol